Calculated electron affinities of radicals (gas phase, 298.15 K, machine-learned potential, ±0.02 eV)

{"radical": "[C]#Cc1ccnc(CO)n1", "anion": "[C-]#Cc1ccnc(CO)n1", "electron_affinity_ev": 3.956}
{"radical": "C#Cc1ccnc(C[O])n1", "anion": "C#Cc1ccnc(C[O-])n1", "electron_affinity_ev": 2.165}
{"radical": "[NH]c1cnccc1Cl", "anion": "[NH-]c1cnccc1Cl", "electron_affinity_ev": 2.195}
{"radical": "CN(C)C1CCC(C(C)(C)C)(S([NH])(=O)=O)C1", "anion": "CN(C)C1CCC(C(C)(C)C)(S([NH-])(=O)=O)C1", "electron_affinity_ev": 3.315}